**Computed conformers (isolated molecules, atoms numbered as in the SMILES, hydrogens last, from a machine-learned potential, ±0.1 kcal/mol)**

**N#CC[C@@H](O)[C@@H](O)CF**

conformer: shape, ΔE (kcal/mol)
1: C2-C3-C4-O5 59°; C3-C4-O5-H13 -61°; C3-C4-C6-O7 58°; C4-C6-O7-H15 169°; C4-C6-C8-F9 -175°, 0.00
2: C2-C3-C4-O5 60°; C3-C4-O5-H13 -64°; C3-C4-C6-O7 55°; C4-C6-O7-H15 82°; C4-C6-C8-F9 -67°, 0.15
3: C2-C3-C4-O5 -58°; C3-C4-O5-H13 56°; C3-C4-C6-O7 55°; C4-C6-O7-H15 172°; C4-C6-C8-F9 -177°, 0.24
4: C2-C3-C4-O5 -178°; C3-C4-O5-H13 172°; C3-C4-C6-O7 -175°; C4-C6-O7-H15 171°; C4-C6-C8-F9 -171°; hydrogen bond O5-H···O7 2.20 Å, 0.56
5: C2-C3-C4-O5 163°; C3-C4-O5-H13 82°; C3-C4-C6-O7 -63°; C4-C6-O7-H15 -176°; C4-C6-C8-F9 176°; hydrogen bond O5-H···O7 2.19 Å, 0.92

**N#CC[C@@H](O)[C@H](O)CF**

1: C2-C3-C4-O5 174°; C3-C4-O5-H13 -176°; C3-C4-C6-O7 -68°; C4-C6-O7-H15 -42°; C4-C6-C8-F9 53°; hydrogen bond O7-H···O5 2.21 Å, 0.00
2: C2-C3-C4-O5 56°; C3-C4-O5-H13 -61°; C3-C4-C6-O7 -66°; C4-C6-O7-H15 -47°; C4-C6-C8-F9 -62°; hydrogen bond O7-H···O5 2.19 Å, 0.29
3: C2-C3-C4-O5 166°; C3-C4-O5-H13 167°; C3-C4-C6-O7 -172°; C4-C6-O7-H15 -175°; C4-C6-C8-F9 172°; hydrogen bond O5-H···O7 2.13 Å, 0.98
4: C2-C3-C4-O5 57°; C3-C4-O5-H13 -65°; C3-C4-C6-O7 -176°; C4-C6-O7-H15 44°; C4-C6-C8-F9 -72°; hydrogen bond O7-H···O5 2.15 Å, 1.04
5: C2-C3-C4-O5 -74°; C3-C4-O5-H13 165°; C3-C4-C6-O7 -176°; C4-C6-O7-H15 -77°; C4-C6-C8-F9 60°; hydrogen bond O5-H···O7 2.23 Å, 1.08

**OCCc1cccc(CCl)c1**

1: H12-O1-C2-C3 -61°; O1-C2-C3-C4 63°; C2-C3-C4-C5 84°; C7-C8-C9-Cl10 -91°, 0.00
2: H12-O1-C2-C3 -59°; O1-C2-C3-C4 62°; C2-C3-C4-C5 81°; C7-C8-C9-Cl10 90°, 0.21
3: H12-O1-C2-C3 179°; O1-C2-C3-C4 180°; C2-C3-C4-C5 -90°; C7-C8-C9-Cl10 92°, 1.14
4: H12-O1-C2-C3 178°; O1-C2-C3-C4 179°; C2-C3-C4-C5 89°; C7-C8-C9-Cl10 90°, 1.30
5: H12-O1-C2-C3 66°; O1-C2-C3-C4 178°; C2-C3-C4-C5 -85°; C7-C8-C9-Cl10 92°, 1.35

**C[S@@](=O)c1ccc(C2CC2)[nH]1**

1: C1-S2-C4-C5 86°; C6-C7-C8-C9 100°, 0.00
2: C1-S2-C4-C5 81°; C6-C7-C8-C9 -31°, 0.09
3: C1-S2-C4-C5 84°; C6-C7-C8-C9 139°, 0.47
4: C1-S2-C4-C5 85°; C6-C7-C8-C9 29°, 0.69

**CCO[C@@H]1COC[C@@H](C(C)C)C[C@@H]1C**

1: C1-C2-O3-C4 -172°; C2-O3-C4-C5 -60°; C7-C8-C9-C10 -74°, 0.00
2: C1-C2-O3-C4 -179°; C2-O3-C4-C5 -81°; C7-C8-C9-C10 -177°, 0.28
3: C1-C2-O3-C4 -170°; C2-O3-C4-C5 -59°; C7-C8-C9-C10 171°, 0.49
4: C1-C2-O3-C4 72°; C2-O3-C4-C5 -105°; C7-C8-C9-C10 -49°, 0.85
5: C1-C2-O3-C4 178°; C2-O3-C4-C5 -83°; C7-C8-C9-C10 75°, 1.27

**CCO[C@@H]1COC[C@H](C(C)C)C[C@@H]1C**

1: C1-C2-O3-C4 179°; C2-O3-C4-C5 -82°; C7-C8-C9-C10 74°, 0.00
2: C1-C2-O3-C4 179°; C2-O3-C4-C5 -83°; C7-C8-C9-C10 -58°, 0.07
3: C1-C2-O3-C4 180°; C2-O3-C4-C5 -81°; C7-C8-C9-C10 178°, 0.56
4: C1-C2-O3-C4 -84°; C2-O3-C4-C5 -85°; C7-C8-C9-C10 -59°, 1.03
5: C1-C2-O3-C4 73°; C2-O3-C4-C5 -110°; C7-C8-C9-C10 73°, 1.62